**Calculated geometry and vibrations (gas phase, Å, at the energy minimum)**

**O=S(=O)(C1CCCCCC1)[C@H]1CCC[C@H]2[C@H](CCC[C@H]3CC[C@@H]32)C1, C21H36O2S**

60
O=S(=O)(C1CCCCCC1)[C@H]1CCC[C@H]2[C@H](CCC[C@H]3CC[C@@H]32)C1 C21H36O2S
H 1.1269 -6.3350 -0.4357
H -0.3439 -2.4164 -0.8573
C 0.2338 -4.6674 2.5014
H -1.0172 -4.9766 -0.5886
C -0.0191 -4.5285 -0.5924
C -2.6497 1.1260 -0.7589
H 1.7333 5.0892 -3.2305
O -1.7850 -1.1255 2.9018
C -1.1004 -3.9960 2.1706
H -2.2688 -0.9875 -0.7131
H -1.7993 -4.7616 1.8259
C -0.3032 4.8035 -2.4765
H -0.1057 -0.3081 -0.0386
C -0.6781 2.7884 -0.7553
H 1.3813 -6.4126 1.9955
C -1.0637 -2.8947 1.0999
C 0.1634 2.2378 0.4143
C -0.9024 -0.0743 0.6696
H 2.6580 3.1255 1.0415
C 0.9710 -5.4254 0.1482
H 0.0187 1.1104 2.2177
H 0.3930 3.1043 1.0422
H 0.1624 -5.0629 3.5157
C 0.2085 3.5582 -1.7199
H 3.6287 2.0885 0.0218
H 1.4693 1.2036 -1.0068
H -0.9994 5.3707 -1.8573
H -1.9177 2.2947 -2.4059
C -1.5040 1.7656 -1.5435
H 3.4980 4.4286 -0.8211
H -0.2992 -6.4885 1.5144
H -1.5447 -3.5695 3.0705
C 2.6872 2.6400 0.0613
H 0.9250 -2.8076 0.2861
H -2.0750 -2.7754 0.7060
H 2.9485 3.2408 -1.9905
H -3.0287 -0.3660 0.7467
C -0.6000 1.2747 1.3339
H -3.4702 0.8809 -1.4346
C -0.0740 -3.0975 -0.0476
H 1.2424 6.4451 -2.1940
C 1.3742 4.4144 -1.1866
H -1.5322 1.7221 1.6825
H 0.2884 -4.4785 -1.6381
C 0.5697 -5.8240 1.5632
H -3.0475 1.8615 -0.0567
S -0.7416 -1.3351 1.9327
H -1.3938 3.4949 -0.3161
C 1.5246 1.6412 -0.0044
H 1.9356 -4.9100 0.1804
H -0.7317 4.6697 -3.4677
H 1.0377 -3.9289 2.5177
H 0.6317 2.8622 -2.4537
H 1.0786 4.9048 -0.2535
O 0.6297 -1.3376 2.3764
H -0.8462 0.9926 -1.9572
C -2.2701 -0.1521 -0.0088
C 1.1288 5.3775 -2.3695
C 2.7024 3.7088 -1.0314
H 1.7618 0.8173 0.6739

Harmonic vibrations (cm^-1): 22, 30, 49, 62, 79, 90, 114, 137, 153, 164, 185, 197, 211, 220, 236, 263, 269, 278, 298, 304, 313, 320, 323, 350, 362, 382, 392, 425, 437, 458, 485, 490, 506, 523, 533, 544, 600, 643, 654, 708, 725, 765, 791, 796, 816, 829, 843, 850, 858, 861, 871, 877, 889, 908, 920, 937, 948, 958, 968, 974, 983, 987, 999, 1028, 1038, 1041, 1045, 1050, 1077, 1087, 1092, 1095, 1110, 1116, 1133, 1135, 1141, 1145, 1150, 1162, 1167, 1185, 1205, 1213, 1220, 1228, 1231, 1234, 1239, 1252, 1256, 1258, 1263, 1267, 1275, 1277, 1284, 1301, 1309, 1314, 1318, 1325, 1326, 1344, 1349, 1350, 1353, 1362, 1368, 1372, 1381, 1386, 1387, 1390, 1394, 1395, 1400, 1402, 1404, 1406, 1407, 1416, 1420, 1486, 1487, 1488, 1489, 1490, 1492, 1495, 1496, 1498, 1499, 1503, 1508, 1510, 1512, 1514, 2984, 3000, 3005, 3006, 3010, 3010, 3014, 3016, 3018, 3021, 3027, 3027, 3031, 3035, 3036, 3042, 3048, 3052, 3054, 3054, 3055, 3058, 3061, 3064, 3068, 3069, 3069, 3073, 3077, 3081, 3088, 3089, 3090, 3095, 3109, 3122
Zero-point energy: 1440 kJ/mol
Entropy at 298.15 K (vibrations below 60 cm^-1 counted as 60): 649.8 J/(mol K)
Rotational constants (GHz): 0.466, 0.107, 0.103

**O=S(=O)(C1CCCCCC1)[C@H]1CCC[C@H]2[C@H](CCC[C@@H]3CC[C@H]32)C1, C21H36O2S**

60
O=S(=O)(C1CCCCCC1)[C@H]1CCC[C@H]2[C@H](CCC[C@@H]3CC[C@H]32)C1 C21H36O2S
C -4.3953 -1.1884 -1.7836
H -2.5115 -2.4381 1.1284
H 2.6676 0.3236 1.8688
H 2.9688 4.8800 -0.4776
H 2.5072 4.1804 1.0526
H 2.5687 2.0171 2.3068
H -3.3266 -3.3546 -0.8148
C 4.5885 3.8936 0.5029
H -2.3654 -0.9875 -2.4548
C -4.4166 -2.5585 -2.4993
H 3.3541 2.4222 -1.2731
H -2.0173 -4.7308 -2.1683
H -1.5928 1.2920 2.9267
C -2.7729 -1.3882 0.9763
C -0.6000 -3.1047 -2.2291
H 4.5288 3.2410 2.5473
H 1.7425 3.0828 -1.2512
H -3.3209 -0.3106 2.7724
H 4.9555 4.8735 0.8148
H -5.2748 -3.2071 -2.3357
C 0.0974 -0.8966 0.8716
C -3.0918 -2.9023 -1.7814
H 1.1705 -1.0000 0.6920
C 3.1055 4.0035 0.1573
H -1.8448 -1.2126 2.9440
H 4.7340 1.1022 0.3809
H -4.2523 -2.4454 -3.5714
C 2.9020 1.3321 1.5237
H -0.2378 -0.5962 -1.2268
C -1.6180 0.7043 2.0108
H -2.2277 0.1983 -0.3586
C -2.4035 -0.5820 2.2493
H 0.1429 -3.8433 -2.5352
H -2.1795 -3.6867 -3.5634
H 2.0942 0.7114 -0.3858
C 4.9318 2.8868 1.5938
C -0.6474 -1.2210 -0.4276
H -0.8535 -3.3561 -0.0889
C 4.4199 1.4667 1.3636
H -4.9505 -1.2286 -0.8477
H -0.1421 -1.6712 1.6060
O -0.3539 1.8970 -0.6126
S 0.3676 1.8710 0.6336
C -2.1489 -0.8900 -0.3317
H 0.7364 -2.8342 -0.5750
H -4.7115 -0.3116 -2.3448
H 6.0172 2.8573 1.7098
H 4.8935 0.8123 2.0968
H 0.4709 0.4686 2.4615
C -1.9942 -3.6857 -2.4864
H 5.1370 3.6358 -0.4087
C -0.3278 -2.6864 -0.7778
C 2.1026 1.6007 0.2487
C 2.5711 2.7895 -0.6058
H -2.1301 1.3201 1.2721
C -0.1615 0.4400 1.5717
O 0.2709 3.0082 1.5118
H -3.8570 -1.3685 0.8677
C -2.8764 -1.3888 -1.5733
H -0.4426 -2.2366 -2.8735

Harmonic vibrations (cm^-1): 22, 28, 44, 70, 78, 92, 108, 120, 136, 166, 198, 208, 217, 227, 238, 245, 261, 267, 286, 302, 313, 322, 326, 337, 361, 380, 386, 426, 434, 461, 487, 500, 525, 534, 553, 584, 600, 633, 680, 695, 718, 727, 766, 772, 811, 828, 835, 851, 853, 858, 861, 871, 880, 900, 928, 939, 946, 964, 968, 974, 983, 985, 999, 1022, 1024, 1038, 1045, 1056, 1060, 1078, 1090, 1096, 1106, 1111, 1134, 1138, 1142, 1158, 1160, 1172, 1177, 1182, 1186, 1199, 1226, 1230, 1235, 1239, 1246, 1251, 1255, 1261, 1264, 1272, 1275, 1276, 1286, 1300, 1305, 1317, 1319, 1324, 1330, 1337, 1344, 1348, 1353, 1364, 1369, 1371, 1375, 1380, 1386, 1389, 1392, 1396, 1399, 1401, 1402, 1404, 1406, 1410, 1428, 1483, 1487, 1488, 1492, 1492, 1494, 1495, 1496, 1499, 1506, 1510, 1510, 1513, 1515, 1520, 3008, 3012, 3015, 3018, 3021, 3022, 3023, 3028, 3030, 3031, 3034, 3036, 3040, 3044, 3045, 3049, 3053, 3055, 3057, 3058, 3062, 3064, 3065, 3066, 3069, 3070, 3074, 3074, 3077, 3083, 3089, 3094, 3095, 3110, 3112, 3127
Zero-point energy: 1440 kJ/mol
Entropy at 298.15 K (vibrations below 60 cm^-1 counted as 60): 650.2 J/(mol K)
Rotational constants (GHz): 0.481, 0.114, 0.108

**CO[C@H]1C[C@H]1CCO, C6H12O2**

20
CO[C@H]1C[C@H]1CCO C6H12O2
O 0.1968 0.4031 2.4532
H -2.0360 1.2603 -1.7644
H -2.6973 1.8695 -0.2269
H 2.2182 0.4271 2.4907
C -0.6741 -0.6415 -0.6051
C -2.3368 0.9895 -0.7503
H 0.2980 -1.1934 -2.5377
O -1.2306 0.4950 -0.0194
H 1.5180 -1.1642 2.2003
C 1.5994 0.0935 0.4604
C 1.4244 -0.0986 1.9591
H -3.1337 0.2441 -0.8015
H 1.0592 -1.9102 -0.2444
H -0.4383 0.4384 1.7290
H 2.6525 -0.0481 0.2076
C 0.7798 -0.8711 -0.3630
H -1.3381 -1.4993 -0.6217
C 0.2943 -0.4681 -1.7387
H 1.3423 1.1221 0.2034
H 0.5020 0.5519 -2.0303

Harmonic vibrations (cm^-1): 56, 98, 136, 184, 207, 217, 312, 368, 428, 444, 528, 569, 749, 827, 853, 888, 956, 990, 1015, 1039, 1071, 1110, 1125, 1143, 1172, 1178, 1189, 1227, 1257, 1267, 1275, 1348, 1379, 1396, 1433, 1467, 1477, 1479, 1500, 1503, 1517, 1531, 2990, 3015, 3039, 3071, 3080, 3091, 3124, 3141, 3151, 3158, 3236, 3752
Zero-point energy: 465 kJ/mol
Entropy at 298.15 K (vibrations below 60 cm^-1 counted as 60): 388.6 J/(mol K)
Rotational constants (GHz): 2.869, 1.595, 1.137

**CO[C@H]1C[C@@H]1CCO, C6H12O2**

20
CO[C@H]1C[C@@H]1CCO C6H12O2
O -0.5692 -0.0830 2.5635
C -0.8401 1.2452 2.1471
H 1.5553 1.1760 -1.3568
H -1.4005 0.7433 -0.5546
C 0.6159 0.6457 -1.4182
C 0.4054 -2.5044 -1.6326
H 1.1676 -0.7446 0.2286
C -0.3564 0.7842 -0.2671
H 0.8400 -2.0314 -2.5165
H -1.9094 1.3726 1.9469
H 0.1914 0.5532 -2.4066
H -0.2554 2.6974 0.6887
H -0.5845 1.8800 2.9933
C -0.0387 1.6514 0.9208
H -0.8069 -0.6704 1.8422
O -0.3790 -1.5825 -0.9012
H 1.0273 1.5839 1.1495
H 1.2121 -2.9086 -1.0156
H -0.2520 -3.3126 -1.9382
C 0.3772 -0.4955 -0.4734

Harmonic vibrations (cm^-1): 71, 89, 120, 164, 197, 244, 300, 377, 386, 403, 487, 518, 793, 821, 863, 914, 955, 989, 1016, 1034, 1066, 1097, 1112, 1135, 1158, 1181, 1188, 1232, 1238, 1252, 1271, 1338, 1379, 1390, 1428, 1439, 1476, 1483, 1500, 1510, 1516, 1519, 3005, 3008, 3029, 3069, 3076, 3104, 3114, 3141, 3145, 3151, 3237, 3826
Zero-point energy: 464 kJ/mol
Entropy at 298.15 K (vibrations below 60 cm^-1 counted as 60): 392.4 J/(mol K)
Rotational constants (GHz): 3.560, 1.210, 0.971